Relaxed molecules, calculated positions (Å). Atoms in the order of the SMILES, hydrogens last

**CC(C)C(=O)C(=O)c1cccs1**

atom	x (Å)	y (Å)	z (Å)
C1	-1.46	1.76	-2.32
C2	-0.20	1.14	-1.74
C3	0.65	2.17	-0.99
C4	-0.54	0.02	-0.79
O5	-1.66	-0.23	-0.40
C6	0.64	-0.85	-0.34
O7	1.58	-1.00	-1.11
C8	0.61	-1.48	0.98
C9	-0.35	-1.42	1.97
C10	0.02	-2.16	3.12
C11	1.24	-2.76	2.97
S12	1.95	-2.44	1.46
H13	-2.06	1.02	-2.84
H14	-2.08	2.19	-1.53
H15	-1.20	2.55	-3.02
H16	0.41	0.70	-2.52
H17	0.08	2.60	-0.16
H18	1.56	1.73	-0.60
H19	0.92	2.98	-1.67
H20	-1.27	-0.87	1.86
H21	-0.59	-2.24	4.00
H22	1.75	-3.38	3.69

**NC(=O)[C@@H]1CCC(=O)N1**

atom	x (Å)	y (Å)	z (Å)
N1	-0.38	-1.60	1.45
C2	-0.56	-1.62	0.11
O3	-0.54	-2.65	-0.55
C4	-0.74	-0.27	-0.58
C5	0.55	0.14	-1.31
C6	1.25	1.07	-0.32
C7	0.12	1.65	0.52
O8	0.16	2.61	1.25
N9	-0.96	0.84	0.32
H10	-0.23	-2.47	1.93
H11	-0.42	-0.74	1.96
H12	-1.57	-0.40	-1.28
H13	1.14	-0.73	-1.60
H14	0.28	0.69	-2.21
H15	1.82	1.87	-0.78
H16	1.92	0.53	0.35
H17	-1.84	1.05	0.75